Calculated conformers (isolated molecules, atoms numbered as in the SMILES, hydrogens last, from a machine-learned potential, ±0.1 kcal/mol)

**O[C@@H]([C@@H]1CCOC1)[C@@H]1CCCO1**

| conformer | shape | ΔE (kcal/mol) |
| --- | --- | --- |
| 1 | H13-O1-C2-C3 -169°; O1-C2-C3-C4 52°; O1-C2-C8-C9 170°; hydrogen bond O1-H···O12 2.20 Å | 0.00 |
| 2 | H13-O1-C2-C3 -73°; O1-C2-C3-C4 -57°; O1-C2-C8-C9 62°; hydrogen bond O1-H···O12 2.24 Å | 0.47 |
| 3 | H13-O1-C2-C3 36°; O1-C2-C3-C4 48°; O1-C2-C8-C9 58°; hydrogen bond O1-H···O6 2.01 Å | 1.08 |
| 4 | H13-O1-C2-C3 -165°; O1-C2-C3-C4 55°; O1-C2-C8-C9 163°; hydrogen bond O1-H···O12 2.08 Å | 1.11 |
| 5 | H13-O1-C2-C3 -79°; O1-C2-C3-C4 56°; O1-C2-C8-C9 67°; hydrogen bond O1-H···O12 2.16 Å | 1.27 |

**O[C@@H]([C@@H]1CCOC1)[C@H]1CCCO1**

| conformer | shape | ΔE (kcal/mol) |
| --- | --- | --- |
| 1 | H13-O1-C2-C3 36°; O1-C2-C3-C4 49°; O1-C2-C8-C9 59°; hydrogen bond O1-H···O6 2.03 Å | 0.00 |
| 2 | H13-O1-C2-C3 -173°; O1-C2-C3-C4 -63°; O1-C2-C8-C9 -62°; hydrogen bond O1-H···O12 2.23 Å | 0.07 |
| 3 | H13-O1-C2-C3 -172°; O1-C2-C3-C4 -62°; O1-C2-C8-C9 -65°; hydrogen bond O1-H···O12 2.17 Å | 0.87 |
| 4 | H13-O1-C2-C3 -179°; O1-C2-C3-C4 -173°; O1-C2-C8-C9 -51° | 1.17 |
| 5 | H13-O1-C2-C3 -179°; O1-C2-C3-C4 49°; O1-C2-C8-C9 -55° | 1.48 |

**O[C@@H]([C@H]1CCOC1)[C@@H]1CCCO1**

| conformer | shape | ΔE (kcal/mol) |
| --- | --- | --- |
| 1 | H13-O1-C2-C3 -169°; O1-C2-C3-C4 -55°; O1-C2-C8-C9 171°; hydrogen bond O1-H···O12 2.21 Å | 0.00 |
| 2 | H13-O1-C2-C3 -74°; O1-C2-C3-C4 -172°; O1-C2-C8-C9 63°; hydrogen bond O1-H···O12 2.24 Å | 0.38 |
| 3 | H13-O1-C2-C3 -167°; O1-C2-C3-C4 -168°; O1-C2-C8-C9 168°; hydrogen bond O1-H···O12 2.13 Å | 0.76 |
| 4 | H13-O1-C2-C3 -166°; O1-C2-C3-C4 62°; O1-C2-C8-C9 160°; hydrogen bond O1-H···O12 2.03 Å | 0.88 |
| 5 | H13-O1-C2-C3 -87°; O1-C2-C3-C4 67°; O1-C2-C8-C9 74°; hydrogen bond O1-H···O12 2.09 Å | 1.18 |

**O[C@@H]([C@H]1CCOC1)[C@H]1CCCO1**

| conformer | shape | ΔE (kcal/mol) |
| --- | --- | --- |
| 1 | H13-O1-C2-C3 -173°; O1-C2-C3-C4 -177°; O1-C2-C8-C9 -63°; hydrogen bond O1-H···O12 2.22 Å | 0.00 |
| 2 | H13-O1-C2-C3 -178°; O1-C2-C3-C4 -64°; O1-C2-C8-C9 -59°; hydrogen bond O1-H···O12 2.26 Å | 1.40 |
| 3 | H13-O1-C2-C3 -81°; O1-C2-C3-C4 -62°; O1-C2-C8-C9 180°; hydrogen bond O1-H···O12 2.29 Å | 2.17 |
| 4 | H13-O1-C2-C3 -85°; O1-C2-C3-C4 -55°; O1-C2-C8-C9 -175°; hydrogen bond O1-H···O12 2.18 Å | 2.55 |
| 5 | H13-O1-C2-C3 -80°; O1-C2-C3-C4 -162°; O1-C2-C8-C9 -177°; hydrogen bond O1-H···O12 2.19 Å | 2.88 |

**O[C@@H]([C@@H]1CCSC1)[C@@H](NCc1cncnn1)Nc1ccccn1**

| conformer | shape | ΔE (kcal/mol) |
| --- | --- | --- |
| 1 | H24-O1-C2-C3 -42°; O1-C2-C3-C4 -61°; O1-C2-C8-N9 -64°; C2-C8-N9-C10 -172°; C8-N9-C10-C11 -79° | 0.00 |
| 2 | H24-O1-C2-C3 -163°; O1-C2-C3-C4 59°; O1-C2-C8-N9 54°; C2-C8-N9-C10 -167°; C8-N9-C10-C11 80°; hydrogen bond O1-H···N9 2.16 Å | 1.22 |
| 3 | H24-O1-C2-C3 64°; O1-C2-C3-C4 -61°; O1-C2-C8-N9 -63°; C2-C8-N9-C10 177°; C8-N9-C10-C11 76° | 1.58 |
| 4 | H24-O1-C2-C3 -150°; O1-C2-C3-C4 62°; O1-C2-C8-N9 46°; C2-C8-N9-C10 78°; C8-N9-C10-C11 -176°; hydrogen bond O1-H···N9 2.05 Å | 1.58 |
| 5 | H24-O1-C2-C3 -156°; O1-C2-C3-C4 -160°; O1-C2-C8-N9 44°; C2-C8-N9-C10 93°; C8-N9-C10-C11 -67°; hydrogen bond O1-H···N9 2.04 Å | 1.62 |

**O[C@@H]([C@H]1CCSC1)[C@@H](NCc1cncnn1)Nc1ccccn1**

| conformer | shape | ΔE (kcal/mol) |
| --- | --- | --- |
| 1 | H24-O1-C2-C3 -167°; O1-C2-C3-C4 -161°; O1-C2-C8-N9 59°; C2-C8-N9-C10 -167°; C8-N9-C10-C11 -72°; hydrogen bond O1-H···N9 2.15 Å; hydrogen bond N9-H···N23 2.26 Å | 0.00 |
| 2 | H24-O1-C2-C3 -166°; O1-C2-C3-C4 -57°; O1-C2-C8-N9 59°; C2-C8-N9-C10 -170°; C8-N9-C10-C11 -76°; hydrogen bond O1-H···N9 2.21 Å; hydrogen bond N9-H···N23 2.29 Å | 0.71 |
| 3 | H24-O1-C2-C3 -167°; O1-C2-C3-C4 -162°; O1-C2-C8-N9 60°; C2-C8-N9-C10 -179°; C8-N9-C10-C11 62°; hydrogen bond O1-H···N9 2.18 Å | 0.75 |
| 4 | H24-O1-C2-C3 176°; O1-C2-C3-C4 178°; O1-C2-C8-N9 -63°; C2-C8-N9-C10 -178°; C8-N9-C10-C11 172° | 3.15 |
| 5 | H24-O1-C2-C3 157°; O1-C2-C3-C4 177°; O1-C2-C8-N9 -73°; C2-C8-N9-C10 176°; C8-N9-C10-C11 57° | 3.97 |